## Proton affinities (computed, isolated molecules, 298.15 K, ±2 kJ/mol)

### N#Cc1ccoc1

{"ion_formed": "[NH+]#Cc1ccoc1", "atom": "N", "proton_affinity_kj_per_mol": 799}

### N#Cc1cocc1-c1ccccc1

{"ion_formed": "[NH+]#Cc1cocc1-c1ccccc1", "atom": "N", "proton_affinity_kj_per_mol": 814}

### N#Cc1cocc1C(F)(F)F

{"ion_formed": "[NH+]#Cc1cocc1C(F)(F)F", "atom": "N", "proton_affinity_kj_per_mol": 779}

### N#Cc1cocc1C(N)=O

{"ion_formed": "N#Cc1cocc1C(N)=[OH+]", "atom": "O", "proton_affinity_kj_per_mol": 850}
{"ion_formed": "[NH+]#Cc1cocc1C(N)=O", "atom": "N", "proton_affinity_kj_per_mol": 816}